Hydrolysis of the C(=O)-O bond with O by substituent (calculated, isolated molecules, 298.15 K, machine-learned potential, ±0.03 eV)

substituent: molecule; product; reaction enthalpy (eV)
- allyl: C=CCCC(=O)OC(C=C)CC(C)=O; C=CC(O)CC(C)=O + C=CCCC(=O)O; 0.038
- H: C=CC(CC(C)=O)OC(C)=O; C=CC(O)CC(C)=O + CC(=O)O; 0.033
- silyl: C=CC(CC(C)=O)OC(=O)C[SiH3]; C=CC(O)CC(C)=O + O=C(O)C[SiH3]; 0.089
- 2-hydroxyethyl: C=CC(CC(C)=O)OC(=O)CCCO; C=CC(O)CC(C)=O + O=C(O)CCCO; 0.023
- dimethylamino: C=CC(CC(C)=O)OC(=O)CN(C)C; C=CC(O)CC(C)=O + CN(C)CC(=O)O; -0.016
- formyl: C=CC(CC(C)=O)OC(=O)CC=O; C=CC(O)CC(C)=O + O=CCC(=O)O; 0.075